**Enthalpies of isomers (calculated, isolated molecules, 298.15 K)**

**C12H20BNO4 (±0.8 kcal/mol)**

isomer: relative enthalpy (kcal/mol)
- NC(=O)[C@H]1CCC[C@](CC(=O)C2CC2)(B(O)O)C1: 21.5
- CC(C)Oc1cc(NB(O)O)cc(O)c1C(C)C: 0.0

**C15H31BN2O4S (±0.3 kcal/mol)**

- CC[C@H]1CC[C@H](B(O)O)[C@H](NS(=O)(=O)C2CCCCCCC2)N1: 2.5
- CC[C@H]1CC[C@@H](B(O)O)[C@@H](NS(=O)(=O)C2CCCCCCC2)N1: 0.9
- CC[C@H]1CC[C@H](B(O)O)[C@@H](NS(=O)(=O)C2CCCCCCC2)N1: 0.4
- CC[C@H]1CC[C@@H](B(O)O)[C@H](NS(=O)(=O)C2CCCCCCC2)N1: 0.0

**C7H9N3O (±0.2 kcal/mol)**

- c1nc2c(o1)[C@H]1CCN[C@@H]1N2: 19.5
- c1nc2c(o1)[C@H]1CCN[C@H]1N2: 0.0

**C9H14N2O2S (±0.6 kcal/mol)**

- ONc1c[nH]cc1SC[C@H]1CCOC1: 54.1
- CSc1cc(N(C)C)c(NC(C)=O)o1: 16.3
- CN(C)CNS(=O)(=O)c1ccccc1: 16.2
- CCC1Cc2nc(S(C)(=O)=O)[nH]c2C1: 10.4
- OC[C@H]1CCC[C@H]1COc1ncns1: 8.3
- CS(=O)(=O)c1cccc(NCCN)c1: 7.8
- CC(C)(C)c1ccnc(S(C)(=O)=O)n1: 7.0
- CCc1cc(S(C)(=O)=O)cc(CN)n1: 5.9
- CC(C)(C)c1ncc(S(C)(=O)=O)cn1: 5.5
- CCCNc1ccncc1S(C)(=O)=O: 5.1
- CC(C)(C)c1nccc(S(C)(=O)=O)n1: 4.7
- CCCNS(=O)(=O)c1cccc(N)c1: 0.0